**Electron affinities of radicals (computed, isolated molecules, 298.15 K, machine-learned potential, ±0.4 kcal/mol)**

radical: anion | electron affinity (kcal/mol)
CCS[CH]C=O: CCS[CH-]C=O | 44.6